## Computed proton affinities (gas phase, 298.15 K, ±2 kJ/mol)

### O=C(OCS)c1cc(Cl)n(C(F)(F)F)c1CCO

ion formed: atom | proton affinity (kJ/mol)
OCCc1c(C(=[OH+])OCS)cc(Cl)n1C(F)(F)F: O | 898

### CN(C)c1cc(F)n[nH]1

CN(C)c1cc(F)[nH+][nH]1: N | 928
C[NH+](C)c1cc(F)n[nH]1: N | 865

### C=Cc1c[nH]c(C2CC2)n1

C=Cc1c[nH]c(C2CC2)[nH+]1: N | 975

### C#CCOc1cccc(NC(C)=O)c1

C#CCOc1cccc(NC(C)=[OH+])c1: O | 906
C#CC[OH+]c1cccc(NC(C)=O)c1: O | 806

### CP(C)Cc1cccc(S)c1

C[PH+](C)Cc1cccc(S)c1: P | 965
CP(C)Cc1cccc([SH2+])c1: S | 806

### COC(=O)CCN[N+](=O)[O-]

COC(=[OH+])CCN[N+](=O)[O-]: O | 845
COC(=O)CC[NH2+][N+](=O)[O-]: N | 822